Bonds broken and formed (calculated, isolated molecules, 298.15 K, bond dissociation enthalpies in kcal/mol, machine-learned potential, ±0.5 kcal/mol)

OC(Cl)CF + [H][H] → OCCF + Cl; broken C-Cl in OC(Cl)CF 81.8, H-H in [H][H] 104.1; formed C-H in OCCF 95.4, Cl-H in Cl 103.0; ΔH 185.9 - 198.4 = -12.5 kcal/mol

CC(C)COC(=O)C(N)C=O + OO → CC(C)COC(=O)O + NC(O)C=O; broken C-C in CC(C)COC(=O)C(N)C=O 67.0, O-O in OO 50.1; formed C-O in CC(C)COC(=O)O 111.6, C-O in NC(O)C=O 76.1; ΔH 117.1 - 187.7 = -70.6 kcal/mol